Bonds broken and formed, computed (isolated molecules, 298.15 K, bond dissociation enthalpies in kJ/mol, ±1.8 kJ/mol):

O=CCC(=O)S + N -> NCC=O + O=CS: ΔH 55.6 kJ/mol
  broken: C-C in O=CCC(=O)S 301.0, N-H in N 448.6
  formed: C-N in NCC=O 331.9, C-H in O=CS 362.1